Bond dissociation enthalpy by substituent (calculated, gas phase, 298.15 K, ±3 kJ/mol):

substituent	molecule	product	bond dissociation enthalpy (kJ/mol)
vinyl	C=Cc1c[nH]c2ccccc12	C=Cc1c[nH]c2cc[c]cc12 + [H]	473
phenyl	c1ccc(-c2c[nH]c3ccccc23)cc1	[c]1ccc2[nH]cc(-c3ccccc3)c2c1 + [H]	473
dimethylamino	CN(C)c1c[nH]c2ccccc12	CN(C)c1c[nH]c2cc[c]cc12 + [H]	473
hydroxymethyl	OCc1c[nH]c2ccccc12	OCc1c[nH]c2cc[c]cc12 + [H]	473
carbamoyl	NC(=O)c1c[nH]c2ccccc12	NC(=O)c1c[nH]c2cc[c]cc12 + [H]	473
amino	Nc1c[nH]c2ccccc12	Nc1c[nH]c2cc[c]cc12 + [H]	473
acetoxy	CC(=O)Oc1c[nH]c2ccccc12	CC(=O)Oc1c[nH]c2cc[c]cc12 + [H]	474
chloro	Clc1c[nH]c2ccccc12	Clc1c[nH]c2cc[c]cc12 + [H]	474
fluoro	Fc1c[nH]c2ccccc12	Fc1c[nH]c2cc[c]cc12 + [H]	474
nitro	O=[N+]([O-])c1c[nH]c2ccccc12	O=[N+]([O-])c1c[nH]c2cc[c]cc12 + [H]	474
trifluoromethyl	FC(F)(F)c1c[nH]c2ccccc12	FC(F)(F)c1c[nH]c2cc[c]cc12 + [H]	474
cyano	N#Cc1c[nH]c2ccccc12	N#Cc1c[nH]c2cc[c]cc12 + [H]	474

substituent	molecule	product	bond dissociation enthalpy (kJ/mol)
dimethylamino	CCc1cnccc1N(C)C	CCc1cn[c]cc1N(C)C + [H]	448
vinyl	C=Cc1ccncc1CC	C=Cc1c[c]ncc1CC + [H]	449
methyl	CCc1cnccc1C	CCc1cn[c]cc1C + [H]	449
H	3-ethylpyridine (CCc1cccnc1)	CCc1cc[c]nc1 + [H]	449
benzyl	CCc1cnccc1Cc1ccccc1	CCc1cn[c]cc1Cc1ccccc1 + [H]	450
phenyl	CCc1cnccc1-c1ccccc1	CCc1cn[c]cc1-c1ccccc1 + [H]	450
isopropyl	CCc1cnccc1C(C)C	CCc1cn[c]cc1C(C)C + [H]	450
cyclopropyl	CCc1cnccc1C1CC1	CCc1cn[c]cc1C1CC1 + [H]	450
hydroxymethyl	CCc1cnccc1CO	CCc1cn[c]cc1CO + [H]	450
acetamido	CCc1cnccc1NC(C)=O	CCc1cn[c]cc1NC(C)=O + [H]	451
acetoxy	CCc1cnccc1OC(C)=O	CCc1cn[c]cc1OC(C)=O + [H]	451
methylsulfonyl	CCc1cnccc1S(C)(=O)=O	CCc1cn[c]cc1S(C)(=O)=O + [H]	453

substituent	molecule	product	bond dissociation enthalpy (kJ/mol)
phenyl	NCCOCc1ccccc1	NCCO[CH]c1ccccc1 + [H]	351
acetyl	CC(=O)COCCN	CC(=O)[CH]OCCN + [H]	352
methoxycarbonyl	COC(=O)COCCN	COC(=O)[CH]OCCN + [H]	369
carbamoyl	NCCOCC(N)=O	NCCO[CH]C(N)=O + [H]	377
cyclopropyl	NCCOCC1CC1	NCCO[CH]C1CC1 + [H]	392
nitro	NCCOC[N+](=O)[O-]	NCCO[CH][N+](=O)[O-] + [H]	393
hydroxy	NCCOCO	NCCO[CH]O + [H]	396
methyl	CCOCCN	C[CH]OCCN + [H]	398
methylsulfonyl	CS(=O)(=O)COCCN	CS(=O)(=O)[CH]OCCN + [H]	399
aminomethyl	NCCOCCN	NC[CH]OCCN + [H]	400
trifluoromethyl	NCCOCC(F)(F)F	NCCO[CH]C(F)(F)F + [H]	401
bromo	NCCOCBr	NCCO[CH]Br + [H]	406